Conformers, calculated (isolated molecules, atoms numbered as in the SMILES, hydrogens last, ±0.1 kcal/mol)

**CN(C)c1csc(C(=O)O)n1**

conformer	shape	ΔE (kcal/mol)
1	C1-N2-C4-C5 10°; S6-C7-C8-O9 0°; C7-C8-O10-H19 0°; hydrogen bond O10-H···N11 2.11 Å	0.00
2	C1-N2-C4-C5 148°; S6-C7-C8-O9 1°; C7-C8-O10-H19 180°	1.78
3	C1-N2-C4-C5 -11°; S6-C7-C8-O9 178°; C7-C8-O10-H19 180°	2.59

**CN(C)c1csc(C(N)=O)n1**

conformer	shape	ΔE (kcal/mol)
1	C1-N2-C4-C5 146°; S6-C7-C8-N9 179°; C7-C8-N9-H19 0°	0.00
2	C1-N2-C4-C5 -10°; S6-C7-C8-N9 -25°; C7-C8-N9-H19 -174°	6.49

**CN(C)c1csc(Cc2ccccc2)n1**

conformer	shape	ΔE (kcal/mol)
1	C1-N2-C4-C5 145°; S6-C7-C8-C9 -88°; C7-C8-C9-C10 119°	0.00
2	C1-N2-C4-C5 -144°; S6-C7-C8-C9 -84°; C7-C8-C9-C10 -64°	0.05
3	C1-N2-C4-C5 145°; S6-C7-C8-C9 -98°; C7-C8-C9-C10 108°	0.08
4	C1-N2-C4-C5 -9°; S6-C7-C8-C9 105°; C7-C8-C9-C10 -98°	0.22
5	C1-N2-C4-C5 -144°; S6-C7-C8-C9 102°; C7-C8-C9-C10 -89°	0.27

**CN(C)c1nc(O)cs1**

conformer	shape	ΔE (kcal/mol)
1	C1-N2-C4-N5 -164°; N5-C6-O7-H16 -2°	0.00
2	C1-N2-C4-N5 164°; N5-C6-O7-H16 -179°	2.76

**CN(C)c1nc(S(C)(=O)=O)cs1**

conformer	shape	ΔE (kcal/mol)
1	C1-N2-C4-N5 164°; N5-C6-S7-C8 59°	0.00
2	C1-N2-C4-N5 -164°; N5-C6-S7-C8 57°	0.09

**CN(C)c1nc(S)cs1**

conformer	shape	ΔE (kcal/mol)
1	C1-N2-C4-N5 163°; N5-C6-S7-H16 0°	0.00
2	C1-N2-C4-N5 163°; N5-C6-S7-H16 -179°	0.31